**Computed reaction energies (isolated molecules, 298.15 K, from a machine-learned potential, ±0.7 kcal/mol)**

| reaction | type | ΔH (kcal/mol) | Gibbs energy of reaction (kcal/mol) |
| --- | --- | --- | --- |
| Oc1ccc(-c2ccccc2)cc1 + ClCl (chlorine) ⇌ Oc1ccc(-c2ccccc2Cl)cc1 + Cl (hydrogen chloride) | chlorination of the aromatic ring | -27.9 | -27.3 |
| CC(=O)NCC(=S)OCC(F)F + O (water) ⇌ CC(=O)O (acetic acid) + NCC(=S)OCC(F)F | hydrolysis of the C(=O)-N bond | 6.0 | 4.6 |
| CC(=O)OC(C[SiH3])B(O)O + C (methane) ⇌ CC (ethane) + O=COC(C[SiH3])B(O)O | exchange of groups with methane | 11.4 | 10.4 |
| OC(O)Cc1ccncc1 + C (methane) ⇌ CC(O)O + Cc1ccncc1 | exchange of groups with methane | 2.6 | -0.3 |